## Conformers (computed, gas phase, atoms numbered as in the SMILES, hydrogens last, ±0.4 kJ/mol)

### O[C@@H]([C@@H]1CCC[C@@H]1F)[C@@H]1CC[C@H]2CCCC[C@@H]2N1

conformer,shape,energy above the lowest (kJ/mol)
1,H19-O1-C2-C3 62°; O1-C2-C3-C4 55°; O1-C2-C9-C10 -180°; C2 on C9 equatorial; C13 on C12 equatorial; C16 on C17 equatorial; C11 on C12 equatorial; N18 on C17 equatorial,0.0
2,H19-O1-C2-C3 72°; O1-C2-C3-C4 58°; O1-C2-C9-C10 -180°; C2 on C9 equatorial; C13 on C12 equatorial; C16 on C17 equatorial; C11 on C12 equatorial; N18 on C17 equatorial,0.2
3,H19-O1-C2-C3 -111°; O1-C2-C3-C4 -170°; O1-C2-C9-C10 79°; C2 on C9 equatorial; C13 on C12 equatorial; C16 on C17 equatorial; C11 on C12 equatorial; N18 on C17 equatorial; hydrogen bond O1-H···N18 2.00 Å,2.6
4,H19-O1-C2-C3 171°; O1-C2-C3-C4 -59°; O1-C2-C9-C10 148°; C2 on C9 equatorial; C13 on C12 equatorial; C16 on C17 equatorial; C11 on C12 equatorial; N18 on C17 equatorial,9.4
5,H19-O1-C2-C3 71°; O1-C2-C3-C4 -36°; O1-C2-C9-C10 -177°; C2 on C9 equatorial; C13 on C12 equatorial; C16 on C17 equatorial; C11 on C12 equatorial; N18 on C17 equatorial,11.3

### O[C@@H]([C@H]1CCC[C@@H]1F)[C@@H]1CC[C@H]2CCCC[C@H]2N1

conformer,shape,energy above the lowest (kJ/mol)
1,H19-O1-C2-C3 -83°; O1-C2-C3-C4 -165°; O1-C2-C9-C10 69°; hydrogen bond O1-H···N18 2.10 Å,0.0
2,H19-O1-C2-C3 -167°; O1-C2-C3-C4 -58°; O1-C2-C9-C10 176°; hydrogen bond O1-H···N18 2.09 Å,0.1
3,H19-O1-C2-C3 -159°; O1-C2-C3-C4 -60°; O1-C2-C9-C10 178°; hydrogen bond O1-H···N18 2.11 Å,1.0
4,H19-O1-C2-C3 -158°; O1-C2-C3-C4 -166°; O1-C2-C9-C10 169°; hydrogen bond O1-H···N18 1.98 Å,3.2
5,H19-O1-C2-C3 -153°; O1-C2-C3-C4 -157°; O1-C2-C9-C10 174°; hydrogen bond O1-H···N18 1.99 Å,13.8

### O=S(=O)(CC(/C=N/OCO)=N/c1ncncn1)c1cnncn1

conformer,shape,energy above the lowest (kJ/mol)
1,O1-S2-C4-C5 -177°; S2-C4-C5-C6 96°; C4-C5-C6-N7 5°; C6-N7-O8-C9 -179°; N7-O8-C9-O10 72°,0.0
2,O1-S2-C4-C5 -174°; S2-C4-C5-C6 99°; C4-C5-C6-N7 -8°; C6-N7-O8-C9 178°; N7-O8-C9-O10 -118°; hydrogen bond O10-H···N21 2.02 Å,8.3
3,O1-S2-C4-C5 61°; S2-C4-C5-C6 -71°; C4-C5-C6-N7 156°; C6-N7-O8-C9 177°; N7-O8-C9-O10 72°,8.7
4,O1-S2-C4-C5 54°; S2-C4-C5-C6 92°; C4-C5-C6-N7 10°; C6-N7-O8-C9 178°; N7-O8-C9-O10 -69°,8.7
5,O1-S2-C4-C5 -61°; S2-C4-C5-C6 76°; C4-C5-C6-N7 164°; C6-N7-O8-C9 175°; N7-O8-C9-O10 -70°,22.2

### O=S(=O)(CC(/C=N/OCO)=N\c1ncncn1)c1cnncn1

conformer,shape,energy above the lowest (kJ/mol)
1,O1-S2-C4-C5 -66°; S2-C4-C5-C6 76°; C4-C5-C6-N7 5°; C6-N7-O8-C9 163°; N7-O8-C9-O10 -71°; hydrogen bond O10-H···O1 2.12 Å,0.0
2,O1-S2-C4-C5 137°; S2-C4-C5-C6 70°; C4-C5-C6-N7 2°; C6-N7-O8-C9 169°; N7-O8-C9-O10 -64°; hydrogen bond O10-H···O3 1.97 Å,6.4
3,O1-S2-C4-C5 -175°; S2-C4-C5-C6 104°; C4-C5-C6-N7 -11°; C6-N7-O8-C9 176°; N7-O8-C9-O10 -113°; hydrogen bond O10-H···N21 2.02 Å,8.3
4,O1-S2-C4-C5 -148°; S2-C4-C5-C6 -84°; C4-C5-C6-N7 -6°; C6-N7-O8-C9 -180°; N7-O8-C9-O10 70°,10.9
5,O1-S2-C4-C5 149°; S2-C4-C5-C6 81°; C4-C5-C6-N7 -6°; C6-N7-O8-C9 -179°; N7-O8-C9-O10 67°,12.5

### O=S(=O)(CC(/C=N\OCO)=N/c1ncncn1)c1cnncn1

conformer,shape,energy above the lowest (kJ/mol)
1,O1-S2-C4-C5 66°; S2-C4-C5-C6 -67°; C4-C5-C6-N7 135°; C6-N7-O8-C9 -173°; N7-O8-C9-O10 81°; hydrogen bond O10-H···N20 2.09 Å,0.0
2,O1-S2-C4-C5 -178°; S2-C4-C5-C6 87°; C4-C5-C6-N7 61°; C6-N7-O8-C9 -171°; N7-O8-C9-O10 73°,6.6
3,O1-S2-C4-C5 -179°; S2-C4-C5-C6 87°; C4-C5-C6-N7 90°; C6-N7-O8-C9 151°; N7-O8-C9-O10 -71°; hydrogen bond O10-H···N13 2.14 Å,6.9
4,O1-S2-C4-C5 180°; S2-C4-C5-C6 -101°; C4-C5-C6-N7 116°; C6-N7-O8-C9 -154°; N7-O8-C9-O10 68°; hydrogen bond O10-H···O3 2.10 Å,8.7

### OCC/C=N/Cc1ccccc1

conformer,shape,energy above the lowest (kJ/mol)
1,H13-O1-C2-C3 -66°; O1-C2-C3-C4 62°; C2-C3-C4-N5 -5°; C4-N5-C6-C7 120°; N5-C6-C7-C8 -34°; hydrogen bond O1-H···N5 2.13 Å,0.0
2,H13-O1-C2-C3 -63°; O1-C2-C3-C4 63°; C2-C3-C4-N5 -5°; C4-N5-C6-C7 123°; N5-C6-C7-C8 -126°; hydrogen bond O1-H···N5 2.13 Å,0.5
3,H13-O1-C2-C3 63°; O1-C2-C3-C4 -63°; C2-C3-C4-N5 9°; C4-N5-C6-C7 118°; N5-C6-C7-C8 60°; hydrogen bond O1-H···N5 2.11 Å,0.8
4,H13-O1-C2-C3 63°; O1-C2-C3-C4 -63°; C2-C3-C4-N5 8°; C4-N5-C6-C7 119°; N5-C6-C7-C8 51°; hydrogen bond O1-H···N5 2.11 Å,0.8